# Geometry and vibrations (calculated, gas phase, Å, at the energy minimum)

## C#CC/N=C(\C[Si](C)(C)C)OC, C9H17NOSi

Vibrational wavenumbers, cm⁻¹: 31, 58, 68, 85, 104, 147, 163, 166, 173, 177, 180, 203, 212, 224, 241, 279, 292, 314, 324, 435, 537, 574, 637, 646, 660, 679, 683, 698, 708, 718, 722, 791, 812, 833, 868, 879, 879, 939, 1012, 1044, 1104, 1150, 1185, 1189, 1230, 1265, 1286, 1286, 1293, 1330, 1361, 1452, 1456, 1462, 1463, 1468, 1471, 1479, 1480, 1490, 1501, 1510, 1715, 2170, 3018, 3025, 3026, 3029, 3053, 3055, 3092, 3107, 3109, 3110, 3111, 3116, 3125, 3128, 3134, 3164, 3460
Zero-point energy: 6.562 eV
Entropy at 298.15 K (vibrations below 60 cm^-1 counted as 60): 536.3 J/(mol K)
Rotational constants (GHz): 0.887, 0.721, 0.479

29
C9H17NOSi
C 3.169 1.050 -0.145
C 0.890 1.115 0.445
H -3.044 1.245 -2.361
H 4.004 0.376 0.016
H 0.285 -2.694 2.276
C -2.306 1.712 -1.756
C -0.037 -1.287 -1.461
H 1.025 -1.072 -1.590
C -0.180 0.357 1.152
H -1.108 0.923 1.175
H -0.257 3.896 -0.666
H -2.918 -1.000 0.044
C -2.300 -1.737 0.557
H 1.613 -2.330 1.171
H -0.851 3.052 0.750
N 0.828 2.197 -0.218
H -2.535 -2.720 0.147
H 2.953 1.153 -1.206
C 0.560 -2.610 1.223
H -0.602 -0.520 -1.990
O 2.067 0.454 0.535
H 3.384 2.035 0.263
C -0.445 2.906 -0.255
H 0.446 -3.595 0.769
C -1.465 2.252 -1.082
H -2.585 -1.740 1.611
H 0.139 0.174 2.180
Si -0.488 -1.340 0.347
H -0.243 -2.251 -1.930

## C#CC/N=C(/Cc1ccco1)OC, C10H11NO2

Vibrational wavenumbers, cm⁻¹: 34, 38, 46, 73, 108, 127, 204, 228, 238, 268, 315, 335, 360, 426, 527, 610, 632, 632, 642, 657, 681, 746, 770, 819, 833, 883, 900, 930, 952, 959, 1012, 1031, 1068, 1102, 1132, 1158, 1175, 1179, 1216, 1240, 1265, 1280, 1306, 1350, 1371, 1431, 1480, 1484, 1496, 1514, 1516, 1547, 1639, 1731, 2174, 3043, 3044, 3069, 3105, 3120, 3124, 3163, 3250, 3266, 3293, 3465
Zero-point energy: 5.196 eV
Entropy at 298.15 K (vibrations below 60 cm^-1 counted as 60): 475.5 J/(mol K)
Rotational constants (GHz): 1.339, 0.521, 0.456

24
C10H11NO2
C -2.784 1.325 -0.662
C -1.752 2.321 -0.964
C 1.264 -0.968 -0.417
C 0.607 -3.090 -0.222
H -1.656 2.999 -0.114
H -0.849 -1.407 -0.631
H -2.064 2.900 -1.830
H 0.843 -0.102 1.953
N -0.476 1.684 -1.293
O 2.371 -1.723 -0.170
H -4.365 -0.237 -0.220
H 0.021 1.128 2.932
C 0.206 1.244 -0.318
H 0.010 -3.984 -0.181
C 1.481 0.496 -0.589
C 0.603 0.956 2.034
C -3.621 0.490 -0.428
C 0.156 -1.749 -0.456
O -0.227 1.382 0.957
H 1.517 1.546 2.081
H 2.713 -3.743 0.134
H 2.284 0.819 0.073
C 1.948 -3.014 -0.058
H 1.771 0.728 -1.611